# Computed conformers (gas phase, atoms numbered as in the SMILES, hydrogens last, ±0.1 kcal/mol)

## C[C@@]12NCCC[C@@H]1C[C@H]1CCC[C@@H]1[C@H]2[C@H](O)Cl

conformer: shape | relative energy (kcal/mol)
1: C13-C14-C15-O16 -176°; C14-C15-O16-H41 -30°; hydrogen bond O16-H···N3 1.77 Å | 0.00
2: C13-C14-C15-O16 33°; C14-C15-O16-H41 174° | 3.41
3: C13-C14-C15-O16 39°; C14-C15-O16-H41 179° | 4.03
4: C13-C14-C15-O16 173°; C14-C15-O16-H41 175°; hydrogen bond N3-H···O16 2.17 Å | 4.71

## C[C@@]12NCCCC[C@@H]1CS[C@@]2(O)C(F)(F)F

1: S10-C11-O12-H32 -91°; S10-C11-C13-F14 -54°; hydrogen bond O12-H···N3 1.86 Å | 0.00
2: S10-C11-O12-H32 -139°; S10-C11-C13-F14 -67°; hydrogen bond O12-H···N3 1.89 Å | 0.57
3: S10-C11-O12-H32 -93°; S10-C11-C13-F14 -174°; hydrogen bond O12-H···N3 1.86 Å | 2.12
4: S10-C11-O12-H32 -24°; S10-C11-C13-F14 70° | 4.18
5: S10-C11-O12-H32 48°; S10-C11-C13-F14 -68° | 4.63

## C[C@@]12NCCCC[C@@H]1CS[C@]2(O)C(F)(F)F

1: S10-C11-O12-H32 -40°; S10-C11-C13-F14 -54° | 0.00
2: S10-C11-O12-H32 -45°; S10-C11-C13-F14 -173° | 0.14
3: S10-C11-O12-H32 -49°; S10-C11-C13-F14 -62° | 0.94
4: S10-C11-O12-H32 -52°; S10-C11-C13-F14 67° | 3.24